**Bond dissociation enthalpies (computed, isolated molecules, 298.15 K, ±0.02 eV)**

CC(=O)Oc1ccc(O)s1

bond	radicals formed	bond dissociation enthalpy (eV)
C-O	C[C]=O (acetyl radical) + [O]c1ccc(O)s1	2.346
O-H	CC(=O)Oc1ccc([O])s1 + [H] (hydrogen atom)	2.940
C-C	[CH3] (methyl radical) + O=[C]Oc1ccc(O)s1	4.054
C-H	[CH2]C(=O)Oc1ccc(O)s1 + [H] (hydrogen atom)	4.250
C-O	CC([O])=O + Oc1cc[c]s1	4.308
C-O	CC(=O)Oc1cc[c]s1 + [OH] (hydroxyl radical)	4.762
C-H	CC(=O)Oc1[c]cc(O)s1 + [H] (hydrogen atom)	5.028
C-H	CC(=O)Oc1c[c]c(O)s1 + [H] (hydrogen atom)	5.037

CC(=O)Oc1ccc(S)s1

bond	radicals formed	bond dissociation enthalpy (eV)
C-O	C[C]=O (acetyl radical) + [O]c1ccc(S)s1	2.486
S-H	CC(=O)Oc1ccc([S])s1 + [H] (hydrogen atom)	3.169
C-S	CC(=O)Oc1cc[c]s1 + [SH] (sulfanyl radical)	3.984
C-C	[CH3] (methyl radical) + O=[C]Oc1ccc(S)s1	4.058
C-H	[CH2]C(=O)Oc1ccc(S)s1 + [H] (hydrogen atom)	4.256
C-O	CC([O])=O + Sc1cc[c]s1	4.293
C-H	CC(=O)Oc1c[c]c(S)s1 + [H] (hydrogen atom)	5.025
C-H	CC(=O)Oc1[c]cc(S)s1 + [H] (hydrogen atom)	5.029

CC(=O)c1ccc(C(C)(C)C)s1

bond	radicals formed	bond dissociation enthalpy (eV)
C-C	C[C](C)c1ccc(C(C)=O)s1 + [CH3] (methyl radical)	3.102
C-C	[CH3] (methyl radical) + CC(C)(C)c1ccc([C]=O)s1	3.676
C-H	[CH2]C(=O)c1ccc(C(C)(C)C)s1 + [H] (hydrogen atom)	4.193
C-H	[CH2]C(C)(C)c1ccc(C(C)=O)s1 + [H] (hydrogen atom)	4.453
C-C	C[C]=O (acetyl radical) + CC(C)(C)c1cc[c]s1	4.525
C-C	CC(=O)c1cc[c]s1 + C[C](C)C (tert-butyl radical)	4.557
C-H	CC(=O)c1c[c]c(C(C)(C)C)s1 + [H] (hydrogen atom)	4.977
C-H	CC(=O)c1[c]cc(C(C)(C)C)s1 + [H] (hydrogen atom)	4.981